Calculated heats of reaction (gas phase, 298.15 K, from a machine-learned potential, ±3 kJ/mol):

{"reaction": "NCC1CCCC(C(=O)O)C1 + C = CC1CCCC(CN)C1 + O=CO", "type": "exchange of groups with methane", "reaction_enthalpy_kj_per_mol": 38.1, "delta_g_kj_per_mol": 30.6}
{"reaction": "NCC1CCCC(C(=O)O)C1 + C = CC1CCCC(C(=O)O)C1 + CN", "type": "exchange of groups with methane", "reaction_enthalpy_kj_per_mol": 17.6, "delta_g_kj_per_mol": 9.9}
{"reaction": "NCC1CCCC(C(=O)O)C1 + CO = COC(=O)C1CCCC(CN)C1 + O", "type": "esterification with methanol", "reaction_enthalpy_kj_per_mol": -20.0, "delta_g_kj_per_mol": -14.7}
{"reaction": "NCC1CCCC(C(=O)O)C1 = NCC1CCCCC1 + O=C=O", "type": "loss of carbon dioxide", "reaction_enthalpy_kj_per_mol": -21.1, "delta_g_kj_per_mol": -65.4}
{"reaction": "NCC1CCCC(C(=O)O)C1 + ClCl = NCC1CC(Cl)CC(C(=O)O)C1 + Cl", "type": "chlorination of a saturated carbon", "reaction_enthalpy_kj_per_mol": -134.3, "delta_g_kj_per_mol": -131.2}
{"reaction": "NCC1CCCC(C(=O)O)C1 + CN = CNC(=O)C1CCCC(CN)C1 + O", "type": "condensation of the acid with methylamine", "reaction_enthalpy_kj_per_mol": -26.0, "delta_g_kj_per_mol": -24.1}
{"reaction": "NCC1CCCC(C(=O)O)C1 + ClCl = NCC1CCCC(C(=O)O)C1Cl + Cl", "type": "chlorination of a saturated carbon", "reaction_enthalpy_kj_per_mol": -131.0, "delta_g_kj_per_mol": -126.8}